Computed positions (bohr), displacements from the relaxed shape (bohr), forces (hartree/bohr, ±0.00018) and work on the way back, half of force times distance (hartree), distorted molecules. Atoms in the order of the SMILES, hydrogens last

**CN(C)[C@](N)(C#N)C[Si](C)(C)C**

C1: at (-5.018, -1.469, -3.953); moved by (-0.009, 0.082, -0.026); force (0.0241, -0.0473, 0.0037); work (0.0021)
N2: at (-3.005, 0.283, -3.230); moved by (0.075, 0.016, -0.067); force (-0.0246, 0.0043, 0.0040); work (0.0010)
C3: at (-4.331, 2.678, -2.804); moved by (-0.054, -0.038, -0.073); force (0.0424, 0.0138, 0.0559); work (0.0034)
C4: at (-1.591, -0.612, -0.985); moved by (-0.042, 0.001, 0.029); force (0.0048, 0.0116, -0.0149); work (0.0003)
N5: at (-0.312, -2.914, -1.536); moved by (-0.094, 0.038, 0.034); force (0.0595, 0.0109, -0.0275); work (0.0031)
C6: at (-3.290, -1.118, 1.168); moved by (-0.049, 0.013, -0.019); force (0.0192, 0.0068, -0.0211); work (0.0002)
N7: at (-4.644, -1.481, 2.807); moved by (0.060, -0.056, 0.021); force (-0.0236, -0.0055, 0.0263); work (0.0003)
C8: at (0.433, 1.347, -0.239); moved by (0.033, -0.035, 0.001); force (-0.0263, 0.0193, 0.0056); work (0.0008)
Si9: at (3.020, 0.329, 1.873); moved by (-0.010, -0.006, -0.083); force (-0.0099, 0.0033, 0.0414); work (0.0017)
C10: at (5.560, -1.265, 0.271); moved by (-0.037, 0.030, 0.107); force (-0.0158, -0.0274, -0.0652); work (0.0036)
C11: at (4.275, 3.305, 3.345); moved by (-0.060, -0.033, 0.050); force (0.0273, 0.0030, -0.0183); work (0.0013)
C12: at (1.837, -1.698, 4.540); moved by (-0.022, 0.008, -0.033); force (0.0141, -0.0059, 0.0109); work (0.0004)
H13: at (-4.116, -3.348, -4.463); moved by (0.038, -0.011, 0.004); force (-0.0128, 0.0205, 0.0046); work (0.0003)
H14: at (-6.402, -1.880, -2.441); moved by (0.016, 0.016, 0.003); force (0.0027, 0.0065, -0.0036); work (-0.0001)
H15: at (-5.963, -0.843, -5.627); moved by (0.014, -0.037, -0.046); force (-0.0049, 0.0078, -0.0073); work (0.0000)
H16: at (-2.844, 4.171, -2.431); moved by (0.020, -0.007, 0.038); force (-0.0216, -0.0130, -0.0073); work (0.0003)
H17: at (-5.373, 3.133, -4.410); moved by (0.011, -0.060, -0.014); force (-0.0179, 0.0088, -0.0248); work (0.0002)
H18: at (-5.566, 2.601, -1.053); moved by (-0.016, -0.101, 0.037); force (0.0074, 0.0007, -0.0195); work (0.0005)
H19: at (-1.349, -4.381, -1.861); moved by (0.088, 0.012, 0.005); force (-0.0340, -0.0315, 0.0002); work (0.0017)
H20: at (0.742, -2.751, -3.227); moved by (-0.036, -0.058, -0.040); force (-0.0144, 0.0064, 0.0292); work (0.0005)
H21: at (-0.503, 3.041, 0.663); moved by (0.049, 0.055, 0.024); force (0.0093, -0.0172, -0.0086); work (0.0003)
H22: at (1.269, 2.035, -1.976); moved by (0.010, -0.056, 0.009); force (0.0013, 0.0023, -0.0077); work (0.0001)
H23: at (6.171, -0.191, -1.426); moved by (-0.051, -0.024, 0.020); force (-0.0021, -0.0028, 0.0085); work (-0.0002)
H24: at (4.988, -3.188, -0.519); moved by (0.014, -0.060, 0.010); force (0.0029, 0.0242, 0.0120); work (0.0006)
H25: at (7.166, -1.599, 1.329); moved by (-0.068, -0.008, -0.054); force (0.0335, -0.0037, 0.0275); work (0.0019)
H26: at (2.905, 4.340, 4.412); moved by (-0.015, 0.012, -0.010); force (-0.0096, 0.0039, 0.0091); work (0.0000)
H27: at (4.933, 4.608, 1.820); moved by (-0.029, -0.009, 0.015); force (-0.0035, -0.0073, 0.0091); work (-0.0002)
H28: at (5.971, 2.947, 4.539); moved by (0.017, -0.010, 0.024); force (-0.0131, 0.0008, -0.0061); work (0.0002)
H29: at (3.452, -2.201, 5.853); moved by (0.041, -0.066, -0.010); force (-0.0167, 0.0082, -0.0136); work (0.0005)
H30: at (0.342, -0.794, 5.658); moved by (-0.026, -0.009, -0.002); force (0.0043, -0.0019, -0.0024); work (0.0000)
H31: at (1.111, -3.489, 3.825); moved by (-0.002, -0.004, -0.030); force (-0.0017, 0.0002, 0.0001); work (0.0000)

Sum of the work: 0.0250 hartree. Energy above the relaxed shape: 0.0251 hartree

**C[S@](=O)[C@@H](O)C(=O)CC1CCC1**

C1: at (2.431, 3.996, -2.929); moved by (-0.011, -0.024, 0.001); force (0.0120, 0.0089, 0.0113); work (0.0002)
S2: at (-0.763, 4.337, -3.776); moved by (0.083, 0.038, -0.043); force (-0.0285, -0.0081, 0.0206); work (0.0018)
O3: at (-2.174, 4.788, -1.348); moved by (0.068, 0.000, 0.000); force (0.0070, 0.0029, -0.0154); work (-0.0002)
C4: at (-1.379, 0.944, -4.672); moved by (-0.015, 0.016, -0.014); force (-0.0029, -0.0001, -0.0101); work (-0.0001)
O5: at (-0.039, 0.560, -6.893); moved by (0.047, 0.027, 0.014); force (0.0062, -0.0089, -0.0033); work (0.0000)
C6: at (-0.465, -0.893, -2.706); moved by (-0.021, -0.046, -0.096); force (-0.0868, 0.0529, 0.0581); work (0.0031)
O7: at (1.452, -1.907, -2.965); moved by (-0.050, 0.098, 0.045); force (0.0910, -0.0532, -0.0227); work (0.0054)
C8: at (-1.970, -1.045, -0.191); moved by (-0.031, -0.025, 0.024); force (0.0063, 0.0159, -0.0281); work (0.0006)
C9: at (-0.553, -2.313, 1.881); moved by (-0.016, 0.013, -0.017); force (0.0085, 0.0076, 0.0210); work (0.0002)
C10: at (1.739, -0.888, 3.159); moved by (0.045, 0.032, 0.002); force (-0.0254, -0.0143, 0.0084); work (0.0008)
C11: at (0.850, -2.012, 5.759); moved by (0.023, 0.018, 0.046); force (-0.0190, -0.0006, -0.0291); work (0.0009)
C12: at (-1.835, -2.439, 4.532); moved by (-0.030, 0.021, 0.009); force (0.0215, -0.0231, -0.0013); work (0.0006)
H13: at (3.422, 3.204, -4.500); moved by (-0.035, 0.004, 0.018); force (0.0076, -0.0072, -0.0099); work (0.0002)
H14: at (2.621, 2.821, -1.237); moved by (-0.033, -0.055, -0.002); force (-0.0004, 0.0040, -0.0034); work (0.0001)
H15: at (3.178, 5.913, -2.608); moved by (0.074, -0.020, -0.028); force (-0.0049, -0.0081, 0.0017); work (0.0001)
H16: at (-3.447, 0.748, -4.885); moved by (-0.039, -0.071, 0.018); force (0.0081, 0.0069, -0.0031); work (0.0004)
H17: at (1.307, -0.645, -6.436); moved by (0.024, -0.037, 0.037); force (-0.0097, 0.0095, -0.0034); work (0.0004)
H18: at (-3.707, -1.995, -0.641); moved by (-0.008, 0.014, 0.040); force (-0.0122, -0.0089, -0.0009); work (0.0000)
H19: at (-2.542, 0.910, 0.237); moved by (-0.046, 0.005, -0.071); force (0.0035, -0.0027, 0.0022); work (0.0002)
H20: at (0.046, -4.186, 1.307); moved by (-0.031, 0.015, 0.004); force (0.0023, -0.0033, -0.0008); work (0.0001)
H21: at (1.436, 1.135, 3.136); moved by (0.054, 0.016, 0.037); force (-0.0001, 0.0054, -0.0022); work (0.0000)
H22: at (3.581, -1.368, 2.477); moved by (-0.012, -0.024, -0.017); force (0.0113, -0.0010, -0.0023); work (0.0000)
H23: at (0.897, -0.861, 7.413); moved by (-0.047, -0.033, 0.039); force (0.0038, 0.0090, 0.0097); work (0.0000)
H24: at (1.726, -3.809, 6.110); moved by (-0.043, 0.007, 0.006); force (0.0054, -0.0073, 0.0029); work (0.0001)
H25: at (-3.071, -0.883, 4.823); moved by (-0.043, -0.053, -0.001); force (-0.0093, 0.0155, 0.0031); work (0.0002)
H26: at (-2.835, -4.203, 5.028); moved by (-0.006, -0.028, 0.016); force (0.0048, 0.0084, -0.0029); work (0.0002)

Sum of the work: 0.0153 hartree. Energy above the relaxed shape: 0.0153 hartree